Enthalpies of isomers (calculated, isolated molecules, 298.15 K)

C10H23N5O3S (±0.013 eV):

isomer: ΔH relative to the lowest isomer listed (eV)
- CN(C)[C@H]1CN[C@](N)(S(=O)(=O)NC2CCOCC2)N1: 0.162
- CN(C)[C@H]1CN[C@@](N)(S(=O)(=O)NC2CCOCC2)N1: 0.000

C14H20N2 (±0.011 eV):

- c1cc2c(cn1)CC[C@H]1CCCCNC[C@H]21: 0.023
- c1cc2c(cn1)CC[C@H]1CCCCNC[C@@H]21: 0.000

C9H11N3 (±0.02 eV):

- C=C[C@H]1CCCc2nnncc21: 0.658
- c1ncc2c(n1)[C@H]1NCCC[C@@H]21: 0.000

C16H21NO2S (±0.013 eV):

- C=C[C@]12CCCC[C@H]1CC[C@@H](OC(=O)c1cnsc1)C2: 0.094
- C=C[C@]12CCCC[C@H]1CC[C@H](OC(=O)c1cnsc1)C2: 0.069
- C=C[C@]12CCCC[C@@H]1CC[C@H](OC(=O)c1cnsc1)C2: 0.039
- C=C[C@]12CCCC[C@@H]1CC[C@@H](OC(=O)c1cnsc1)C2: 0.000

C8H8F3N5O2S (±0.04 eV):

- Cc1nc(NCC#CS(N)(=O)=O)nnc1C(F)(F)F: 0.312
- FC(F)(F)Oc1c[nH]nc1CCCSc1nnno1: 0.000

C8H13O2P (±0.009 eV):

- CC(=O)O/C=C\C=C/P(C)C: 0.035
- CC(=O)O/C=C/C=C\P(C)C: 0.031
- CC(=O)O/C=C/C=C/P(C)C: 0.000
- CC(=O)O/C=C\C=C\P(C)C: 0.000

C3H9BN2O (±0.014 eV):

- CC(=O)NBCN: 0.339
- CC(=O)NCBN: 0.000

C7H16N2 (±0.018 eV):

- CN(C)[C@H]1CC[C@H](N)C1: 0.701
- NC[C@H]1CC[C@H](CN)C1: 0.327
- NC[C@@H]1CC[C@@H](N)CC1: 0.000